## Calculated reaction enthalpies from bond strengths (gas phase, 298.15 K, bond dissociation enthalpies in kJ/mol, ±2 kJ/mol)

O=C(O)CC(=O)CF + C (methane) → CCF + O=CCC(=O)O: ΔH 27.2 kJ/mol
  broken: C-C in O=C(O)CC(=O)CF 354.6, C-H in C (methane) 438.0
  formed: C-C in CCF 388.2, C-H in O=CCC(=O)O 377.2

O=C(O)CC(=O)Cc1ccc(C(F)(F)F)cc1 + S (hydrogen sulfide) → O=C(O)S + CC(=O)Cc1ccc(C(F)(F)F)cc1: ΔH 10.2 kJ/mol
  broken: C-C in O=C(O)CC(=O)Cc1ccc(C(F)(F)F)cc1 359.6, S-H in S (hydrogen sulfide) 380.5
  formed: C-S in O=C(O)S 326.6, C-H in CC(=O)Cc1ccc(C(F)(F)F)cc1 403.3

O=C(O)CC(=O)F + N (ammonia) → NC(=O)CC(=O)F + O (water): ΔH -17.8 kJ/mol
  broken: C-O in O=C(O)CC(=O)F 458.1, N-H in N (ammonia) 448.6
  formed: C-N in NC(=O)CC(=O)F 428.1, O-H in O (water) 496.4

O=C(O)CC(=O)Oc1ccccc1 + F (hydrogen fluoride) → Fc1ccccc1 (fluorobenzene) + O=C(O)CC(=O)O (malonic acid): ΔH 3.6 kJ/mol
  broken: C-O in O=C(O)CC(=O)Oc1ccccc1 428.0, F-H in F (hydrogen fluoride) 570.3
  formed: C-F in Fc1ccccc1 (fluorobenzene) 529.5, O-H in O=C(O)CC(=O)O (malonic acid) 465.2

O=C(O)CC(=O)c1cccs1 + C (methane) → CC(=O)CC(=O)c1cccs1 + O (water): ΔH 39.5 kJ/mol
  broken: C-O in O=C(O)CC(=O)c1cccs1 459.3, C-H in C (methane) 438.0
  formed: C-C in CC(=O)CC(=O)c1cccs1 361.4, O-H in O (water) 496.4

O=C(O)CCC(=O)C(=O)O + Cl (hydrogen chloride) → O=C(O)CCl + CC(=O)C(=O)O (pyruvic acid): ΔH 50.1 kJ/mol
  broken: C-C in O=C(O)CCC(=O)C(=O)O 334.0, Cl-H in Cl (hydrogen chloride) 431.1
  formed: C-Cl in O=C(O)CCl 317.5, C-H in CC(=O)C(=O)O (pyruvic acid) 397.5